Calculated proton affinities of C=Cc1cscc1S (isolated molecules, 298.15 K, ±0.5 kcal/mol)

{"ion_formed": "C=Cc1cscc1[SH2+]", "atom": "S", "proton_affinity_kcal_per_mol": 189.1}